## Computed effects of one substituent (isolated molecules, 298.15 K, from a machine-learned potential, ±1.9 kJ/mol)

### Bond dissociation enthalpy

substituent: molecule, product, bond dissociation enthalpy (kJ/mol)
- chloromethyl: CC(=O)CC#CCCl, CC(=O)[CH]C#CCCl + [H], 350
- fluoro: CC(=O)CC#CF, CC(=O)[CH]C#CF + [H], 354
- mercapto: CC(=O)CC#CS, CC(=O)[CH]C#CS + [H], 340
- H: C#CCC(C)=O ((2-oxopropyl)acetylene), C#C[CH]C(C)=O + [H], 351
- methoxymethyl: COCC#CCC(C)=O, COCC#C[CH]C(C)=O + [H], 355
- nitro: CC(=O)CC#C[N+](=O)[O-], CC(=O)[CH]C#C[N+](=O)[O-] + [H], 357
- methyl: CC#CCC(C)=O, CC#C[CH]C(C)=O + [H], 346
- propargyl: C#CCC#CCC(C)=O, C#CCC#C[CH]C(C)=O + [H], 349
- hydroxymethyl: CC(=O)CC#CCO, CC(=O)[CH]C#CCO + [H], 349

substituent: molecule, product, bond dissociation enthalpy (kJ/mol)
- vinyl: C=CCC(N)COC, C=C[CH]C(N)COC + [H], 363
- nitro: COCC(N)C[N+](=O)[O-], COCC(N)[CH][N+](=O)[O-] + [H], 410
- fluoro: COCC(N)CF, COCC(N)[CH]F + [H], 423
- H: COCC(C)N, [CH2]C(N)COC + [H], 427
- trifluoromethyl: COCC(N)CC(F)(F)F, COCC(N)[CH]C(F)(F)F + [H], 426
- bromo: COCC(N)CBr, COCC(N)[CH]Br + [H], 416
- acetamido: COCC(N)CNC(C)=O, COCC(N)[CH]NC(C)=O + [H], 391
- methyl: CCC(N)COC, C[CH]C(N)COC + [H], 415
- ethyl: CCCC(N)COC, CC[CH]C(N)COC + [H], 416
- hydroxy: COCC(N)CO, COCC(N)[CH]O + [H], 392
- methoxycarbonyl: COCC(N)CC(=O)OC, COCC(N)[CH]C(=O)OC + [H], 399
- methoxy: COCC(N)COC, CO[CH]C(N)COC + [H], 403
- mercapto: COCC(N)CS, COCC(N)[CH]S + [H], 396
- ethynyl: C#CCC(N)COC, C#C[CH]C(N)COC + [H], 376
- tert-butyl: COCC(N)CC(C)(C)C, COCC(N)[CH]C(C)(C)C + [H], 411
- isopropyl: COCC(N)CC(C)C, COCC(N)[CH]C(C)C + [H], 422
- carbamoyl: COCC(N)CC(N)=O, COCC(N)[CH]C(N)=O + [H], 402
- cyano: COCC(N)CC#N, COCC(N)[CH]C#N + [H], 393
- formyl: COCC(N)CC=O, COCC(N)[CH]C=O + [H], 382
- methylthio: COCC(N)CSC, COCC(N)[CH]SC + [H], 394
- acetyl: COCC(N)CC(C)=O, COCC(N)[CH]C(C)=O + [H], 390
- acetoxy: COCC(N)COC(C)=O, COCC(N)[CH]OC(C)=O + [H], 416
- phenyl: COCC(N)Cc1ccccc1, COCC(N)[CH]c1ccccc1 + [H], 373
- benzyl: COCC(N)CCc1ccccc1, COCC(N)[CH]Cc1ccccc1 + [H], 419
- aminomethyl: COCC(N)CCN, COCC(N)[CH]CN + [H], 420
- amino: COCC(N)CN, COCC(N)[CH]N + [H], 380
- cyclopropyl: COCC(N)CC1CC1, COCC(N)[CH]C1CC1 + [H], 409
- carboxy: COCC(N)CC(=O)O, COCC(N)[CH]C(=O)O + [H], 404
- hydroxymethyl: COCC(N)CCO, COCC(N)[CH]CO + [H], 417
- dimethylamino: COCC(N)CN(C)C, COCC(N)[CH]N(C)C + [H], 388
- chloro: COCC(N)CCl, COCC(N)[CH]Cl + [H], 411
- methylsulfonyl: COCC(N)CS(C)(=O)=O, COCC(N)[CH]S(C)(=O)=O + [H], 418

### Hydrolysis of the C(=O)-N bond with O

substituent: molecule, product, reaction enthalpy (kJ/mol)
- carboxy: C#CC(N)C(=O)NCC(=O)O, C#CC(N)C(=O)O + NCC(=O)O, 33
- H: C#CC(N)C(=O)NC, C#CC(N)C(=O)O + CN, 40
- allyl: C#CC(N)C(=O)NCCC=C, C#CC(N)C(=O)O + C=CCCN, 39
- trifluoromethyl: C#CC(N)C(=O)NCC(F)(F)F, C#CC(N)C(=O)O + NCC(F)(F)F, 27
- isopropyl: C#CC(N)C(=O)NCC(C)C, C#CC(N)C(=O)O + CC(C)CN, 44
- methoxy: C#CC(N)C(=O)NCOC, C#CC(N)C(=O)O + COCN, 30
- methylthio: C#CC(N)C(=O)NCSC, C#CC(N)C(=O)O + CSCN, 37
- nitro: C#CC(N)C(=O)NC[N+](=O)[O-], C#CC(N)C(=O)O + NC[N+](=O)[O-], 29
- cyclopropyl: C#CC(N)C(=O)NCC1CC1, C#CC(N)C(=O)O + NCC1CC1, 40
- aminomethyl: C#CC(N)C(=O)NCCN, C#CC(N)C(=O)O + NCCN, 40
- tert-butyl: C#CC(N)C(=O)NCC(C)(C)C, C#CC(N)C(=O)O + CC(C)(C)CN, 44
- acetoxy: C#CC(N)C(=O)NCOC(C)=O, C#CC(N)C(=O)O + CC(=O)OCN, 30
- bromo: C#CC(N)C(=O)NCBr, C#CC(N)C(=O)O + NCBr, 19
- benzyl: C#CC(N)C(=O)NCCc1ccccc1, C#CC(N)C(=O)O + NCCc1ccccc1, 44
- ethyl: C#CC(N)C(=O)NCCC, C#CC(N)C(=O)O + CCCN, 42
- phenyl: C#CC(N)C(=O)NCc1ccccc1, C#CC(N)C(=O)O + NCc1ccccc1, 39
- mercapto: C#CC(N)C(=O)NCS, C#CC(N)C(=O)O + NCS, 34
- ethynyl: C#CCNC(=O)C(N)C#C, C#CC(N)C(=O)O + C#CCN, 31
- dimethylamino: C#CC(N)C(=O)NCN(C)C, C#CC(N)C(=O)O + CN(C)CN, 38
- vinyl: C#CC(N)C(=O)NCC=C, C#CC(N)C(=O)O + C=CCN, 37
- hydroxymethyl: C#CC(N)C(=O)NCCO, C#CC(N)C(=O)O + NCCO, 37
- fluoro: C#CC(N)C(=O)NCF, C#CC(N)C(=O)O + NCF, 15
- cyano: C#CC(N)C(=O)NCC#N, C#CC(N)C(=O)O + N#CCN, 26
- formyl: C#CC(N)C(=O)NCC=O, C#CC(N)C(=O)O + NCC=O, 35
- amino: C#CC(N)C(=O)NCN, C#CC(N)C(=O)O + NCN, 40
- methoxycarbonyl: C#CC(N)C(=O)NCC(=O)OC, C#CC(N)C(=O)O + COC(=O)CN, 34
- hydroxy: C#CC(N)C(=O)NCO, C#CC(N)C(=O)O + NCO, 36
- chloro: C#CC(N)C(=O)NCCl, C#CC(N)C(=O)O + NCCl, 18
- methyl: C#CC(N)C(=O)NCC, C#CC(N)C(=O)O + CCN, 41
- methylsulfonyl: C#CC(N)C(=O)NCS(C)(=O)=O, C#CC(N)C(=O)O + CS(=O)(=O)CN, 35
- methoxymethyl: C#CC(N)C(=O)NCCOC, C#CC(N)C(=O)O + COCCN, 41
- acetyl: C#CC(N)C(=O)NCC(C)=O, C#CC(N)C(=O)O + CC(=O)CN, 40